Enthalpies of isomers of C15H19N (computed, isolated molecules, 298.15 K, machine-learned potential, ±1.1 kJ/mol)

| isomer | relative enthalpy (kJ/mol) |
| --- | --- |
| Nc1ccc(/C=C(\C2CCC2)C2CC2)cc1 | 2.1 |
| Nc1ccc(/C=C(/C2CCC2)C2CC2)cc1 | 0.0 |